Isomers (computed, gas phase, 298.15 K)

C7H11NO3S (±0.2 kcal/mol)

| isomer | enthalpy above the lowest of these (kcal/mol) |
| --- | --- |
| CS(=O)(=O)CC(=O)/N=C/C1CC1 | 0.0 |
| CS(=O)(=O)CC(=O)/N=C\C1CC1 | 1.1 |

C6H12N2O2 (±0.5 kcal/mol)

| isomer | enthalpy above the lowest of these (kcal/mol) |
| --- | --- |
| CC(=O)C[C@H](N)NC(C)=O | 0.0 |
| N[C@H]1CCN(CO)C(=O)C1 | 6.8 |
| NCN1CC[C@H](O)CC1=O | 7.9 |
| CC(=O)N1CCO[C@H](N)C1 | 13.4 |
| CC(=O)OC/C=N/CCN | 26.2 |
| CN(C)C/N=C/CC(=O)O | 26.3 |
| NN1CC[C@H](CO)CC1=O | 27.3 |
| CC(C)(C)C(=N)C[N+](=O)[O-] | 81.4 |